# Calculated geometry of FCCOCc1ccc(Cl)cc1, C9H10ClFO (isolated molecules, Å, at the energy minimum)

Rotational constants (GHz): 1.630, 0.362, 0.317

22
FCCOCc1ccc(Cl)cc1 C9H10ClFO
H 1.536 0.095 3.711
H 2.349 -0.922 -0.522
C -1.820 -1.305 -1.107
H 2.143 0.832 -0.469
H -2.564 -2.000 -0.748
H 1.562 1.730 1.754
H -0.021 1.067 1.291
C -0.605 -1.158 -0.450
C 1.676 -0.125 -0.207
C 0.922 0.840 1.797
C -1.139 0.362 -2.721
Cl -3.586 -0.723 -3.065
F -0.350 -0.460 3.307
C -2.073 -0.545 -2.242
C 0.646 0.500 3.232
H -1.360 0.951 -3.599
O 1.570 -0.258 1.195
H -0.401 -1.731 0.444
C 0.350 -0.255 -0.915
C 0.069 0.503 -2.047
H 0.301 1.383 3.770
H 0.796 1.219 -2.408